## Geometry and vibrations of OC[C@H](Cl)CF, C3H6ClFO (computed, gas phase, Å, at the energy minimum)

12
OC[C@H](Cl)CF C3H6ClFO
Cl -0.458 -2.005 0.434
H 1.419 -0.276 -0.983
O 1.011 0.473 1.487
C 0.393 -0.202 -1.334
H 1.050 -0.404 1.878
H 0.194 -0.956 -2.092
H -0.321 1.655 0.551
H -1.597 -0.193 -0.529
C -0.281 0.643 0.952
H -1.050 0.541 1.721
C -0.576 -0.325 -0.179
F 0.215 1.049 -1.907

Frequencies (harmonic, cm-1): 98, 163, 217, 245, 318, 382, 413, 611, 741, 896, 972, 1020, 1064, 1137, 1140, 1217, 1260, 1271, 1363, 1392, 1425, 1435, 1505, 1515, 3041, 3086, 3108, 3114, 3152, 3815
Zero-point energy: 245.9 kJ/mol
Entropy at 298.15 K (vibrations below 60 cm^-1 counted as 60): 344.1 J/(mol K)
Rotational constants (GHz): 3.422, 2.174, 1.528